Calculated bond strengths of CC(=O)C(N)(O)Cc1ccc(F)cc1 (isolated molecules, 298.15 K, some bonds left out, ±2 kJ/mol)

bond: radicals formed | bond dissociation enthalpy (kJ/mol)
C-C: methyl radical, [CH3] + NC(O)([C]=O)Cc1ccc(F)cc1 | 368
C-C: acetyl radical, C[C]=O + N[C](O)Cc1ccc(F)cc1 | 333
C-N: CC(=O)[C](O)Cc1ccc(F)cc1 + amino radical, [NH2] | 306
C-O: CC(=O)[C](N)Cc1ccc(F)cc1 + hydroxyl radical, [OH] | 335
C-C: CC(=O)[C](N)O + [CH2]c1ccc(F)cc1 | 233
C-C: [CH2]C(N)(O)C(C)=O + Fc1cc[c]cc1 | 438
C-F: CC(=O)C(N)(O)Cc1cc[c]cc1 + fluorine atom, [F] | 530
C-H: [CH2]C(=O)C(N)(O)Cc1ccc(F)cc1 + hydrogen atom, [H] | 399
N-H: CC(=O)C([NH])(O)Cc1ccc(F)cc1 + hydrogen atom, [H] | 426
C-H: CC(=O)C(N)(O)[CH]c1ccc(F)cc1 + hydrogen atom, [H] | 377
C-H: CC(=O)C(N)(O)Cc1[c]cc(F)cc1 + hydrogen atom, [H] | 469
C-H: CC(=O)C(N)(O)Cc1c[c]c(F)cc1 + hydrogen atom, [H] | 481